Heats of reaction (calculated, gas phase, 298.15 K, ±3 kJ/mol)

reaction	ΔH (kJ/mol)	Gibbs energy of reaction (kJ/mol)	log10 K
CC(=O)CC(=O)C(=O)C[N+](=O)[O-] + ClCl = CC(=O)C(Cl)C(=O)C(=O)C[N+](=O)[O-] + Cl	-96.8	-93.8	16.4
CC(=O)CC(=O)C(=O)C[N+](=O)[O-] + CO = COC(C)(O)CC(=O)C(=O)C[N+](=O)[O-]	-41.9	20.3	-3.6
CC(=O)CC(=O)C(=O)C[N+](=O)[O-] + C = CC + O=CCC(=O)C(=O)C[N+](=O)[O-]	47.7	44.9	-7.9
CC(=O)CC(=O)C(=O)C[N+](=O)[O-] + [H][H] = CC(=O)CC(O)C(=O)C[N+](=O)[O-]	-93.1	-50.7	8.9
CC(=O)CC(=O)C(=O)C[N+](=O)[O-] + C#N = CC(=O)CC(=O)C(O)(C#N)C[N+](=O)[O-]	-59.3	-7.4	1.3
CC(=O)CC(=O)C(=O)C[N+](=O)[O-] + NO = CC(=O)CC(=O)C(C[N+](=O)[O-])=NO + O	-67.8	-59.1	10.3
CC(=O)CC(=O)C(=O)C[N+](=O)[O-] + CO = COC(O)(C[N+](=O)[O-])C(=O)CC(C)=O	-70.8	-10.9	1.9
CC(=O)CC(=O)C(=O)C[N+](=O)[O-] + [H][H] = CC(O)CC(=O)C(=O)C[N+](=O)[O-]	-67.3	-26.6	4.7